## Conformers (computed, gas phase, atoms numbered as in the SMILES, hydrogens last, ±0.1 kcal/mol)

### NC[C@H](O)C(=O)OCc1ccccc1

conformer,shape,ΔE (kcal/mol)
1,H15-N1-C2-C3 -65°; N1-C2-C3-O4 65°; C2-C3-O4-H20 -128°; C2-C3-C5-O6 125°; C3-C5-O7-C8 -179°; hydrogen bond O4-H···O6 2.03 Å,0.00
2,H15-N1-C2-C3 175°; N1-C2-C3-O4 65°; C2-C3-O4-H20 -126°; C2-C3-C5-O6 123°; C3-C5-O7-C8 177°; hydrogen bond O4-H···O6 2.03 Å,0.15
3,H15-N1-C2-C3 59°; N1-C2-C3-O4 -59°; C2-C3-O4-H20 -120°; C2-C3-C5-O6 119°; C3-C5-O7-C8 -178°; hydrogen bond O4-H···O6 2.04 Å,1.11
4,H15-N1-C2-C3 64°; N1-C2-C3-O4 -163°; C2-C3-O4-H20 -122°; C2-C3-C5-O6 119°; C3-C5-O7-C8 178°; hydrogen bond O4-H···O6 2.04 Å,2.38

### CC(=O)NCNC(=O)NCCc1ccccc1

conformer,shape,ΔE (kcal/mol)
1,C1-C2-N4-C5 -172°; C2-N4-C5-N6 67°; N4-C5-N6-C7 65°; C5-N6-C7-O8 12°; N6-C7-N9-C10 -168°,0.00
2,C1-C2-N4-C5 177°; C2-N4-C5-N6 100°; N4-C5-N6-C7 -90°; C5-N6-C7-O8 -171°; N6-C7-N9-C10 172°; hydrogen bond N9-H···O3 1.90 Å,0.32
3,C1-C2-N4-C5 -174°; C2-N4-C5-N6 67°; N4-C5-N6-C7 65°; C5-N6-C7-O8 12°; N6-C7-N9-C10 -174°,1.50

### OB(O)[C@H](O)/C=C/[C@H]1CO1

conformer,shape,ΔE (kcal/mol)
1,H11-O1-B2-O3 0°; O1-B2-O3-H12 179°; O1-B2-C4-O5 -176°; B2-C4-O5-H14 -171°; B2-C4-C6-C7 -116°; hydrogen bond O3-H···O5 2.11 Å,0.00
2,H11-O1-B2-O3 -178°; O1-B2-O3-H12 176°; O1-B2-C4-O5 -12°; B2-C4-O5-H14 175°; B2-C4-C6-C7 -107°; hydrogen bond O1-H···O5 2.14 Å,1.10
3,H11-O1-B2-O3 175°; O1-B2-O3-H12 -1°; O1-B2-C4-O5 164°; B2-C4-O5-H14 15°; B2-C4-C6-C7 -99°; hydrogen bond O5-H···O3 2.19 Å,1.37
4,H11-O1-B2-O3 179°; O1-B2-O3-H12 2°; O1-B2-C4-O5 17°; B2-C4-O5-H14 82°; B2-C4-C6-C7 -102°; hydrogen bond O1-H···O5 2.23 Å,2.89

19
OB(O)[C@H](O)/C=C/[C@H]1CO1 conformer 1, 0.00 kcal/mol
O 1.704 1.385 -1.560
B 2.081 1.010 -0.310
O 3.376 0.723 -0.033
C 0.976 0.907 0.828
O 1.691 0.594 2.038
C -0.052 -0.135 0.523
C -1.339 0.137 0.306
C -2.338 -0.889 -0.063
C -2.279 -1.576 -1.360
O -1.871 -2.232 -0.159
H 2.449 1.415 -2.164
H 3.460 0.487 0.897
H 0.476 1.877 0.930
H 1.052 0.387 2.722
H 0.286 -1.165 0.464
H -1.701 1.157 0.375
H -3.313 -0.796 0.404
H -1.471 -1.321 -2.034
H -3.186 -1.963 -1.806

19
OB(O)[C@H](O)/C=C/[C@H]1CO1 conformer 2, 1.10 kcal/mol
O 3.270 2.004 0.219
B 2.109 1.419 0.585
O 1.405 1.969 1.607
C 1.614 0.096 -0.165
O 2.444 -0.054 -1.324
C 0.163 0.153 -0.517
C -0.785 -0.558 0.100
C -2.219 -0.430 -0.205
C -3.158 -1.510 0.104
O -3.090 -0.354 0.936
H 3.649 1.530 -0.527
H 0.566 1.532 1.759
H 1.773 -0.747 0.520
H 2.221 -0.880 -1.758
H -0.113 0.856 -1.298
H -0.522 -1.261 0.884
H -2.478 0.259 -1.001
H -2.782 -2.419 0.556
H -4.066 -1.606 -0.477

19
OB(O)[C@H](O)/C=C/[C@H]1CO1 conformer 3, 1.37 kcal/mol
O 0.900 1.298 -2.114
B -0.438 1.072 -2.134
O -1.219 1.707 -3.048
C -1.168 0.062 -1.146
O -2.580 0.254 -1.110
C -0.608 0.177 0.235
C 0.303 -0.653 0.748
C 0.914 -0.461 2.073
C 1.483 -1.586 2.818
O 2.336 -0.668 2.134
H 1.338 0.856 -1.382
H -0.723 2.300 -3.617
H -0.949 -0.952 -1.512
H -2.818 0.800 -1.863
H -0.947 1.031 0.814
H 0.637 -1.520 0.187
H 0.572 0.400 2.635
H 1.438 -2.577 2.384
H 1.529 -1.538 3.898

19
OB(O)[C@H](O)/C=C/[C@H]1CO1 conformer 4, 2.89 kcal/mol
O -0.002 -3.446 -0.479
B -0.704 -2.283 -0.486
O -1.914 -2.196 0.118
C -0.092 -0.999 -1.205
O 0.981 -1.400 -2.091
C 0.510 -0.081 -0.189
C -0.066 1.033 0.262
C 0.546 1.888 1.292
C 0.241 3.319 1.365
O -0.345 2.408 2.292
H 0.818 -3.326 -0.969
H -2.166 -3.014 0.551
H -0.861 -0.455 -1.759
H 0.591 -1.700 -2.913
H 1.471 -0.393 0.208
H -1.030 1.352 -0.117
H 1.499 1.552 1.685
H -0.448 3.745 0.646
H 0.972 3.997 1.786

### OB(O)[C@H](O)/C=C/[C@@H]1CO1

conformer,shape,ΔE (kcal/mol)
1,H11-O1-B2-O3 1°; O1-B2-O3-H12 180°; O1-B2-C4-O5 -176°; B2-C4-O5-H14 -177°; B2-C4-C6-C7 111°; hydrogen bond O3-H···O5 2.14 Å,0.00
2,H11-O1-B2-O3 179°; O1-B2-O3-H12 0°; O1-B2-C4-O5 3°; B2-C4-O5-H14 -175°; B2-C4-C6-C7 -117°; hydrogen bond O1-H···O5 2.11 Å,0.46
3,H11-O1-B2-O3 -179°; O1-B2-O3-H12 176°; O1-B2-C4-O5 -9°; B2-C4-O5-H14 177°; B2-C4-C6-C7 -109°; hydrogen bond O1-H···O5 2.14 Å,2.07

19
OB(O)[C@H](O)/C=C/[C@@H]1CO1 conformer 1, 0.00 kcal/mol
O -0.906 -2.348 -2.128
B -1.598 -1.351 -1.518
O -2.520 -0.625 -2.194
C -1.293 -1.044 0.012
O -2.211 -0.027 0.412
C 0.142 -0.650 0.187
C 0.569 0.572 0.508
C 1.995 0.902 0.659
C 2.434 1.996 1.528
O 2.408 2.164 0.112
H -1.149 -2.443 -3.051
H -2.914 0.030 -1.610
H -1.468 -1.960 0.590
H -2.027 0.212 1.323
H 0.863 -1.441 0.011
H -0.132 1.388 0.650
H 2.693 0.093 0.472
H 1.690 2.567 2.069
H 3.423 1.963 1.968

19
OB(O)[C@H](O)/C=C/[C@@H]1CO1 conformer 2, 0.46 kcal/mol
O -0.828 -2.605 -2.449
B 0.003 -1.852 -1.688
O 1.159 -1.357 -2.201
C -0.368 -1.527 -0.176
O -1.591 -2.240 0.087
C -0.543 -0.062 0.064
C 0.225 0.662 0.879
C 0.059 2.113 1.054
C 1.188 2.965 1.435
O 0.200 2.603 2.397
H -1.588 -2.878 -1.924
H 1.281 -1.615 -3.117
H 0.430 -1.897 0.478
H -1.893 -2.009 0.967
H -1.348 0.421 -0.483
H 1.024 0.195 1.446
H -0.756 2.568 0.503
H 2.160 2.510 1.585
H 1.187 4.007 1.143

19
OB(O)[C@H](O)/C=C/[C@@H]1CO1 conformer 3, 2.07 kcal/mol
O 3.486 1.092 -1.002
B 2.182 0.751 -1.078
O 1.753 0.097 -2.189
C 1.183 1.136 0.109
O 1.997 1.629 1.183
C 0.335 -0.018 0.538
C -0.978 -0.107 0.305
C -1.784 -1.284 0.667
C -2.993 -1.634 -0.084
O -3.091 -1.004 1.190
H 3.658 1.532 -0.164
H 0.831 -0.157 -2.130
H 0.523 1.934 -0.256
H 1.424 1.915 1.897
H 0.850 -0.834 1.035
H -1.511 0.712 -0.166
H -1.261 -2.079 1.186
H -3.287 -1.015 -0.923
H -3.317 -2.666 -0.115

### OB(O)[C@H](O)/C=C\[C@H]1CO1

conformer,shape,ΔE (kcal/mol)
1,H11-O1-B2-O3 0°; O1-B2-O3-H12 -178°; O1-B2-C4-O5 15°; B2-C4-O5-H14 -10°; B2-C4-C6-C7 -85°; hydrogen bond O3-H···O10 1.85 Å; hydrogen bond O5-H···O1 2.14 Å,0.00
2,H11-O1-B2-O3 178°; O1-B2-O3-H12 0°; O1-B2-C4-O5 7°; B2-C4-O5-H14 -177°; B2-C4-C6-C7 -95°; hydrogen bond O1-H···O5 2.13 Å,0.50
3,H11-O1-B2-O3 174°; O1-B2-O3-H12 -2°; O1-B2-C4-O5 158°; B2-C4-O5-H14 21°; B2-C4-C6-C7 -85°; hydrogen bond O5-H···O3 2.22 Å,3.03
4,H11-O1-B2-O3 3°; O1-B2-O3-H12 -1°; O1-B2-C4-O5 -156°; B2-C4-O5-H14 -174°; B2-C4-C6-C7 83°,7.91

19
OB(O)[C@H](O)/C=C\[C@H]1CO1 conformer 1, 0.00 kcal/mol
O 0.288 -2.132 2.297
B -0.018 -1.528 1.112
O -1.085 -1.938 0.394
C 0.953 -0.350 0.661
O 2.174 -0.346 1.402
C 0.278 0.985 0.838
C -0.543 1.651 0.018
C -1.006 1.268 -1.335
C -0.103 0.803 -2.394
O -0.959 -0.121 -1.715
H -0.324 -2.837 2.517
H -1.164 -1.441 -0.432
H 1.207 -0.503 -0.390
H 2.074 -0.973 2.122
H 0.499 1.439 1.797
H -0.940 2.597 0.366
H -1.919 1.753 -1.657
H -0.360 0.970 -3.432
H 0.950 0.703 -2.167

19
OB(O)[C@H](O)/C=C\[C@H]1CO1 conformer 2, 0.50 kcal/mol
O -0.912 -1.597 -2.814
B -0.434 -1.267 -1.591
O 0.703 -1.830 -1.107
C -1.198 -0.207 -0.686
O -2.424 0.091 -1.374
C -0.385 1.037 -0.486
C 0.424 1.305 0.543
C 0.669 0.420 1.691
C 1.981 0.395 2.341
O 0.892 1.088 2.945
H -1.736 -1.126 -2.978
H 1.089 -2.451 -1.728
H -1.420 -0.669 0.280
H -2.898 0.763 -0.882
H -0.456 1.755 -1.296
H 0.974 2.239 0.559
H 0.062 -0.473 1.774
H 2.299 -0.503 2.855
H 2.769 1.029 1.953

19
OB(O)[C@H](O)/C=C\[C@H]1CO1 conformer 3, 3.03 kcal/mol
O 0.406 1.914 -0.667
B 0.844 1.651 0.591
O 1.335 2.656 1.364
C 0.781 0.207 1.256
O 1.713 0.060 2.325
C 1.026 -0.874 0.250
C 0.109 -1.431 -0.550
C -1.336 -1.135 -0.532
C -2.098 -1.014 -1.783
O -2.188 -2.192 -0.989
H 0.178 1.111 -1.143
H 1.349 3.503 0.913
H -0.239 0.096 1.654
H 1.938 0.941 2.634
H 2.062 -1.172 0.153
H 0.414 -2.171 -1.280
H -1.723 -0.609 0.334
H -2.990 -0.401 -1.804
H -1.579 -1.139 -2.726

19
OB(O)[C@H](O)/C=C\[C@H]1CO1 conformer 4, 7.91 kcal/mol
O -0.398 2.925 1.265
B 0.001 1.622 1.343
O 1.261 1.201 1.627
C -1.104 0.533 1.011
O -0.761 -0.704 1.633
C -1.217 0.435 -0.492
C -0.428 -0.287 -1.298
C 0.736 -1.098 -0.892
C 1.015 -2.365 -1.575
O 1.761 -1.197 -1.900
H 0.294 3.576 1.386
H 1.906 1.895 1.770
H -2.066 0.891 1.391
H -1.393 -1.361 1.330
H -2.006 1.022 -0.946
H -0.621 -0.280 -2.364
H 1.112 -0.966 0.112
H 0.338 -2.705 -2.350
H 1.569 -3.136 -1.053

### C[S@](=O)CC(=O)[C@H](O)C(F)F

conformer,shape,ΔE (kcal/mol)
1,C1-S2-C4-C5 50°; S2-C4-C5-O6 -98°; C4-C5-C7-O8 -10°; C5-C7-O8-H18 -55°; C5-C7-C9-F10 68°; hydrogen bond O8-H···O3 1.79 Å,0.00
2,C1-S2-C4-C5 51°; S2-C4-C5-O6 -98°; C4-C5-C7-O8 -9°; C5-C7-O8-H18 -54°; C5-C7-C9-F10 49°; hydrogen bond O8-H···O3 1.76 Å,0.77
3,C1-S2-C4-C5 62°; S2-C4-C5-O6 -94°; C4-C5-C7-O8 -175°; C5-C7-O8-H18 -5°; C5-C7-C9-F10 44°; hydrogen bond O8-H···O6 1.99 Å,0.84
4,C1-S2-C4-C5 165°; S2-C4-C5-O6 85°; C4-C5-C7-O8 21°; C5-C7-O8-H18 50°; C5-C7-C9-F10 -67°; hydrogen bond O8-H···O3 1.79 Å,0.95
5,C1-S2-C4-C5 164°; S2-C4-C5-O6 94°; C4-C5-C7-O8 7°; C5-C7-O8-H18 62°; C5-C7-C9-F10 -179°; hydrogen bond O8-H···O3 1.82 Å,1.39

19
C[S@](=O)CC(=O)[C@H](O)C(F)F conformer 1, 0.00 kcal/mol
C -2.079 1.044 0.600
S -1.996 -0.735 0.402
O -1.141 -1.247 1.507
C -1.003 -0.787 -1.128
C 0.241 0.067 -1.079
O 0.256 1.178 -1.561
C 1.485 -0.511 -0.397
O 1.254 -1.689 0.303
C 2.118 0.580 0.455
F 1.286 0.876 1.493
F 3.279 0.140 0.981
H -2.515 1.487 -0.293
H -1.084 1.440 0.789
H -2.721 1.214 1.460
H -0.766 -1.842 -1.255
H -1.651 -0.429 -1.926
H 2.197 -0.735 -1.196
H 0.539 -1.542 0.952
H 2.301 1.493 -0.106

19
C[S@](=O)CC(=O)[C@H](O)C(F)F conformer 2, 0.77 kcal/mol
C 0.170 0.686 -2.310
S 0.099 1.902 -0.996
O 1.357 1.759 -0.208
C -1.237 1.154 -0.012
C -1.019 -0.312 0.301
O -1.556 -1.169 -0.359
C -0.107 -0.659 1.484
O 0.571 0.443 2.010
C 0.877 -1.767 1.126
F 1.491 -1.486 -0.056
F 0.255 -2.957 0.988
H 0.921 1.049 -3.006
H -0.802 0.633 -2.796
H 0.459 -0.281 -1.908
H -1.281 1.762 0.890
H -2.148 1.257 -0.599
H -0.753 -1.056 2.270
H 1.056 0.892 1.288
H 1.646 -1.850 1.892

19
C[S@](=O)CC(=O)[C@H](O)C(F)F conformer 3, 0.84 kcal/mol
C 2.273 1.669 -0.338
S 0.718 2.034 0.478
O 0.743 1.338 1.785
C -0.375 1.065 -0.631
C -0.030 -0.393 -0.581
O 0.732 -0.896 -1.380
C -0.576 -1.244 0.556
O -0.054 -2.537 0.485
C -2.094 -1.349 0.512
F -2.514 -1.569 -0.760
F -2.672 -0.191 0.928
H 3.037 2.161 0.259
H 2.256 2.084 -1.344
H 2.445 0.596 -0.365
H -1.379 1.264 -0.267
H -0.241 1.452 -1.639
H -0.295 -0.748 1.492
H 0.471 -2.570 -0.326
H -2.446 -2.165 1.138

19
C[S@](=O)CC(=O)[C@H](O)C(F)F conformer 4, 0.95 kcal/mol
C 2.196 2.079 -0.661
S 2.048 0.332 -0.300
O 1.609 -0.324 -1.568
C 0.564 0.465 0.741
C -0.011 -0.933 0.885
O 0.387 -1.695 1.730
C -1.091 -1.342 -0.118
O -1.074 -0.588 -1.296
C -2.465 -1.121 0.490
F -2.669 -1.974 1.516
F -2.550 0.142 0.992
H 1.287 2.409 -1.160
H 3.054 2.195 -1.318
H 2.358 2.623 0.268
H -0.140 1.141 0.261
H 0.882 0.822 1.718
H -0.974 -2.415 -0.293
H -0.160 -0.569 -1.636
H -3.251 -1.246 -0.251